Bonds broken and formed (calculated, isolated molecules, 298.15 K, bond dissociation enthalpies in kcal/mol, machine-learned potential, ±0.6 kcal/mol)

NC(=O)c1nccc(C(=O)O)n1 + CCl → COC(=O)c1ccnc(C(N)=O)n1 + Cl
Broken: O-H in NC(=O)c1nccc(C(=O)O)n1 114.5, C-Cl in CCl 83.6
Formed: O-C in COC(=O)c1ccnc(C(N)=O)n1 89.5, H-Cl in Cl 103.0
ΔH = 198.1 - 192.5 = 5.6 kcal/mol

Fc1ccc(C2CCCC2)cc1 + ClCl → Cl + Fc1ccc(C2CCC(Cl)C2)cc1
Broken: H-C in Fc1ccc(C2CCCC2)cc1 96.1, Cl-Cl in ClCl 57.8
Formed: H-Cl in Cl 103.0, C-Cl in Fc1ccc(C2CCC(Cl)C2)cc1 83.2
ΔH = 153.9 - 186.2 = -32.3 kcal/mol